Distorted molecules, calculated positions (Å), relaxed positions (Å), forces (eV/Å, ±0.009) and work on the way back, half of force times distance (eV). Atoms in the order of the SMILES, hydrogens last

## O=C1N[C@H]([SiH3])[C@@H]1S

14
positions, relaxed positions, forces, work
O 1.545 -2.306 -0.430 1.541 -2.288 -0.444 -1.142 2.416 -0.109 0.025
C 1.069 -1.158 -0.481 1.095 -1.175 -0.491 2.142 -3.357 0.252 0.055
N 1.481 0.015 0.040 1.487 0.023 0.030 -0.784 0.467 -0.340 0.001
C 0.229 0.747 -0.345 0.250 0.750 -0.332 0.617 0.492 -0.320 0.005
Si -0.825 1.284 1.118 -0.802 1.308 1.133 0.228 0.983 0.134 0.015
C -0.156 -0.571 -1.091 -0.173 -0.543 -1.095 -1.063 0.693 0.059 0.019
S -1.692 -1.403 -0.634 -1.702 -1.377 -0.625 -0.228 0.388 -0.122 0.006
H 2.216 0.211 0.684 2.208 0.223 0.706 0.326 0.101 0.325 0.003
H 0.452 1.602 -1.037 0.450 1.582 -1.012 -0.242 -0.717 0.520 0.014
H -2.166 1.727 0.653 -2.139 1.715 0.663 0.196 -0.127 0.091 0.004
H -0.099 2.484 1.716 -0.118 2.480 1.724 -0.376 -0.575 -0.265 0.004
H -0.881 0.229 2.122 -0.884 0.243 2.144 -0.071 -0.184 0.145 0.000
H -0.127 -0.431 -2.153 -0.117 -0.433 -2.175 0.181 -0.133 -0.548 0.007
H -1.090 -2.500 -0.212 -1.098 -2.504 -0.223 0.218 -0.448 0.177 -0.001

Sum of the work: 0.157 eV. Energy above the relaxed shape: 0.160 eV

## CO/C(CC#N)=N/C[S@](C)=O

21
positions, relaxed positions, forces, work
C 2.425 0.472 0.965 2.456 0.464 1.185 2.855 -0.652 5.675 0.671
O 1.909 0.825 -0.259 2.004 0.805 -0.128 4.712 -0.490 0.049 0.232
C 0.702 0.596 -0.483 0.687 0.705 -0.335 -6.563 -0.729 5.228 0.396
C 0.386 1.200 -1.805 0.348 1.115 -1.754 1.221 -12.619 -0.601 0.498
C -0.251 2.280 -1.869 -0.356 2.396 -1.781 -9.066 17.266 -0.120 1.472
N -0.810 3.418 -1.861 -0.931 3.398 -1.782 3.651 -7.764 -0.144 -0.149
N -0.219 0.228 0.679 -0.097 0.335 0.594 6.729 2.665 -5.055 0.768
C -1.484 0.327 0.285 -1.493 0.204 0.306 -3.267 -2.213 0.834 0.160
S -1.799 -1.702 -0.225 -1.885 -1.457 -0.355 -6.322 6.098 -8.933 1.599
C -1.241 -2.252 1.075 -1.223 -2.406 1.014 8.234 -8.752 5.418 0.583
O -0.976 -1.810 -1.473 -0.959 -1.671 -1.499 0.938 -0.652 1.115 -0.052
H 3.778 0.482 1.182 3.531 0.603 1.162 -4.145 0.430 -1.661 0.555
H 1.993 1.297 1.733 1.994 1.115 1.923 1.005 -2.283 -1.416 0.074
H 2.203 -0.649 1.351 2.204 -0.569 1.412 -0.083 2.741 -1.204 0.073
H -0.307 0.213 -2.276 -0.271 0.342 -2.208 1.800 2.607 0.646 0.223
H 1.326 1.207 -2.254 1.271 1.201 -2.320 1.343 0.025 -1.392 0.009
H -1.856 0.961 -0.553 -1.886 0.894 -0.446 0.178 -0.591 0.723 0.056
H -2.089 0.260 1.231 -2.082 0.316 1.216 -0.109 0.741 -1.213 0.029
H -0.051 -2.255 1.060 -0.182 -2.133 1.160 -2.032 1.127 0.960 0.250
H -1.138 -3.490 0.834 -1.315 -3.452 0.731 -1.005 2.560 0.714 0.101
H -1.801 -2.178 1.983 -1.813 -2.205 1.907 -0.073 0.485 0.376 -0.020

Sum of the work: 7.526 eV. Energy above the relaxed shape: 8.126 eV